# Bonds broken and formed, calculated (isolated molecules, 298.15 K, bond dissociation enthalpies in kJ/mol, ±2 kJ/mol)

CN(C)CNC(=O)OCO + hydrogen chloride, Cl -> OCCl + CN(C)CNC(=O)O; broken C-O in CN(C)CNC(=O)OCO 390, Cl-H in hydrogen chloride, Cl 431; formed C-Cl in OCCl 348, O-H in CN(C)CNC(=O)O 458; ΔH 821 - 806 = 15 kJ/mol

CCc1nccc(OC(C)=O)n1 + hydrogen bromide, Br -> CC(=O)Oc1ccnc(C(C)Br)n1 + hydrogen, [H][H]; broken C-H in CCc1nccc(OC(C)=O)n1 369, Br-H in hydrogen bromide, Br 365; formed C-Br in CC(=O)Oc1ccnc(C(C)Br)n1 244, H-H in hydrogen, [H][H] 435; ΔH 734 - 679 = 55 kJ/mol